## Deprotonation enthalpies, calculated (gas phase, 298.15 K, ±0.5 kcal/mol)

### O=Cc1ncccc1O

{"ion_formed": "O=Cc1ncccc1[O-]", "atom": "O", "deprotonation_enthalpy_kcal_per_mol": 341.8}

### O=Cc1ncccc1S

{"ion_formed": "O=Cc1ncccc1[S-]", "atom": "S", "deprotonation_enthalpy_kcal_per_mol": 331.7}

### OCc1ccccn1 (2-hydroxymethylpyridine)

{"ion_formed": "[O-]Cc1ccccn1", "atom": "O", "deprotonation_enthalpy_kcal_per_mol": 370.2}

### OCc1cccnc1 (3-hydroxymethylpyridine)

{"ion_formed": "[O-]Cc1cccnc1", "atom": "O", "deprotonation_enthalpy_kcal_per_mol": 364.6}

### Oc1ccccn1 (2-hydroxypyridine)

{"ion_formed": "[O-]c1ccccn1", "atom": "O", "deprotonation_enthalpy_kcal_per_mol": 348.6}